## Conformers (calculated, isolated molecules, atoms numbered as in the SMILES, hydrogens last, ±0.1 kcal/mol)

### CC(C)C[C@@H](O)Cl

conformer: shape | relative energy (kcal/mol)
1: C1-C2-C4-C5 178°; C2-C4-C5-O6 179°; C4-C5-O6-H18 -178° | 0.00
2: C1-C2-C4-C5 62°; C2-C4-C5-O6 60°; C4-C5-O6-H18 -180° | 0.04
3: C1-C2-C4-C5 159°; C2-C4-C5-O6 68°; C4-C5-O6-H18 -179° | 1.31
4: C1-C2-C4-C5 62°; C2-C4-C5-O6 -71°; C4-C5-O6-H18 -176° | 1.54
5: C1-C2-C4-C5 65°; C2-C4-C5-O6 154°; C4-C5-O6-H18 177° | 2.07

### COc1cnncn1

conformer: shape; relative energy (kcal/mol)
1: C1-O2-C3-C4 -180°; 0.00
2: C1-O2-C3-C4 0°; 4.53

### C#C[C@@]1(F)CCNC1

1: differs in other angles; 0.00
2: differs in other angles; 1.19

### CC#C[C@@H]1COC(=O)[C@@H]1P(C)C

1: C7-C9-P10-C11 57°; 0.00
2: C7-C9-P10-C11 -32°; 0.98
3: C7-C9-P10-C11 -56°; 3.54
4: C7-C9-P10-C11 -82°; 3.92

### CC#C[C@@H]1COC(=O)[C@H]1P(C)C

1: C7-C9-P10-C11 -74°; 0.00
2: C7-C9-P10-C11 -67°; 0.14
3: C7-C9-P10-C11 -168°; 0.33
4: C7-C9-P10-C11 37°; 0.38
5: C7-C9-P10-C11 160°; 1.36

### CC(C)[C@@H](CCN)C(=O)O

conformer: shape | relative energy (kcal/mol)
1: C1-C2-C4-C5 61°; C2-C4-C5-C6 40°; C4-C5-C6-N7 65°; C5-C6-N7-H23 76°; C2-C4-C8-O9 108°; hydrogen bond O10-H···N7 1.75 Å | 0.00
2: C1-C2-C4-C5 -58°; C2-C4-C5-C6 -179°; C4-C5-C6-N7 45°; C5-C6-N7-H23 59°; C2-C4-C8-O9 -26°; hydrogen bond O10-H···N7 1.87 Å | 0.21
3: C1-C2-C4-C5 59°; C2-C4-C5-C6 172°; C4-C5-C6-N7 56°; C5-C6-N7-H23 -66°; C2-C4-C8-O9 127° | 0.29
4: C1-C2-C4-C5 -63°; C2-C4-C5-C6 -131°; C4-C5-C6-N7 -66°; C5-C6-N7-H23 160°; C2-C4-C8-O9 -8°; hydrogen bond O10-H···N7 1.78 Å | 0.33
5: C1-C2-C4-C5 -177°; C2-C4-C5-C6 177°; C4-C5-C6-N7 178°; C5-C6-N7-H23 176°; C2-C4-C8-O9 119° | 0.91